Tautomeric equilibria (computed, isolated molecules, 298.15 K, ±0.014 eV)

tautomer A,tautomer B,ΔH (A to B) (eV),ΔG (A to B) (eV)
CNC(O)=C(N)Cl,CNC(=O)C(N)Cl,-0.994,-1.020
CNC(O)C(=N)Cl,CNC(=O)C(N)Cl,-0.943,-0.972
CN=C(O)C(N)Cl,CNC(=O)C(N)Cl,-0.661,-0.676